# Computed reaction enthalpies from bond strengths (gas phase, 298.15 K, bond dissociation enthalpies in kcal/mol, ±0.6 kcal/mol)

CS(=O)(=O)C(O)C(=O)OCCN + N → CS(=O)(=O)C(N)C(=O)OCCN + O; broken C-O in CS(=O)(=O)C(O)C(=O)OCCN 96.0, N-H in N 107.2; formed C-N in CS(=O)(=O)C(N)C(=O)OCCN 87.1, O-H in O 118.6; ΔH 203.2 - 205.7 = -2.5 kcal/mol